# Computed acidities (gas phase, 298.15 K, ±0.02 eV)

## COCC(=O)NCOC(C)=O

{"ion_formed": "COCC(=O)[N-]COC(C)=O", "atom": "N", "deprotonation_enthalpy_ev": 15.317}
{"ion_formed": "[CH2-]C(=O)OCNC(=O)COC", "atom": "C", "deprotonation_enthalpy_ev": 15.630}
{"ion_formed": "CO[CH-]C(=O)NCOC(C)=O", "atom": "C", "deprotonation_enthalpy_ev": 16.051}

## COC(=O)c1c[nH]c(Cl)n1

{"ion_formed": "COC(=O)c1c[n-]c(Cl)n1", "atom": "N", "deprotonation_enthalpy_ev": 14.241}

## CC(=O)COc1cccc(C(C)(C)C)c1

{"ion_formed": "CC(=O)[CH-]Oc1cccc(C(C)(C)C)c1", "atom": "C", "deprotonation_enthalpy_ev": 15.516}
{"ion_formed": "[CH2-]C(=O)COc1cccc(C(C)(C)C)c1", "atom": "C", "deprotonation_enthalpy_ev": 15.532}